Conformers of CC[C@@H](C(C)=O)[C@@H](c1ccncn1)[C@@H]1CCCNC1, computed (isolated molecules, atoms numbered as in the SMILES, hydrogens last, from a machine-learned potential, ±0.4 kJ/mol)

{"conformer": "1", "shape": "C1-C2-C3-C4 -63°; C2-C3-C4-C5 -85°; C2-C3-C7-C8 40°; C3-C7-C8-C9 -122°; C3-C7-C14-C15 175°; C7 on C14 equatorial", "energy_above_the_lowest_kj_per_mol": 0.00}
{"conformer": "2", "shape": "C1-C2-C3-C4 63°; C2-C3-C4-C5 -145°; C2-C3-C7-C8 132°; C3-C7-C8-C9 -108°; C3-C7-C14-C15 -172°; C7 on C14 equatorial", "energy_above_the_lowest_kj_per_mol": 8.90}
{"conformer": "3", "shape": "C1-C2-C3-C4 59°; C2-C3-C4-C5 56°; C2-C3-C7-C8 58°; C3-C7-C8-C9 41°; C3-C7-C14-C15 80°; C7 on C14 equatorial", "energy_above_the_lowest_kj_per_mol": 9.79}
{"conformer": "4", "shape": "C1-C2-C3-C4 153°; C2-C3-C4-C5 56°; C2-C3-C7-C8 59°; C3-C7-C8-C9 -124°; C3-C7-C14-C15 84°; C7 on C14 equatorial", "energy_above_the_lowest_kj_per_mol": 19.40}
{"conformer": "5", "shape": "C1-C2-C3-C4 73°; C2-C3-C4-C5 73°; C2-C3-C7-C8 167°; C3-C7-C8-C9 -101°; C3-C7-C14-C15 179°; C7 on C14 equatorial", "energy_above_the_lowest_kj_per_mol": 20.73}